## Reaction thermochemistry (computed, isolated molecules, 298.15 K, ±0.6 kcal/mol)

| reaction | ΔH (kcal/mol) | Gibbs energy of reaction (kcal/mol) |
| --- | --- | --- |
| O=COCCl + OO ⇌ O=C(O)OCCl + O | -82.8 | -81.2 |
| O=COCCl + O ⇌ O=COCO + Cl | -4.2 | -2.9 |
| O=COCO + OO ⇌ O=C(O)OCO + O | -81.8 | -80.4 |
| O=COCO + O ⇌ O=CO + OCO | 3.0 | 1.8 |
| O=COCOC(F)(F)F + O ⇌ O=CO + OCOC(F)(F)F | -1.9 | -3.0 |
| O=COCOC(F)(F)F + OO ⇌ O=C(O)OCOC(F)(F)F + O | -82.5 | -81.1 |
| O=COC[N+](=O)[O-] + OO ⇌ O=C(O)OC[N+](=O)[O-] + O | -81.4 | -79.9 |
| O=COC[N+](=O)[O-] + O ⇌ O=CO + O=[N+]([O-])CO | -1.1 | -2.5 |
| C#CCCOCOCN + ClCl ⇌ C#CC(Cl)COCOCN + Cl | -26.4 | -26.1 |
| C#CCCOCOCN + [H][H] ⇌ C=CCCOCOCN | -39.2 | -31.2 |
| C=CCOCOCS + ClCl ⇌ C=CCOC(Cl)OCS + Cl | -31.8 | -31.1 |
| C=CCOCOCS + O ⇌ OCCCOCOCS | -11.2 | 0.7 |
| CC#CCOCOC + ClCl ⇌ CC#CC(Cl)OCOC + Cl | -30.0 | -29.5 |
| CC#CCOCOC + C ⇌ CC#CC + COCOC | 2.4 | 1.5 |
| CCCOCOCF + ClCl ⇌ CC(Cl)COCOCF + Cl | -30.6 | -29.7 |
| CCCOCOCF + C ⇌ CC + CCOCOCF | 2.7 | 1.6 |
| COCOCBr + ClCl ⇌ ClCOCOCBr + Cl | -30.9 | -30.1 |
| COCOCBr + N ⇌ COCOCN + Br | 0.8 | 1.6 |
| COCOCC(=O)OC + O ⇌ CO + COCOCC(=O)O | 4.9 | 3.8 |
| COCOCC(=O)OC + ClCl ⇌ COCOC(Cl)C(=O)OC + Cl | -27.6 | -26.3 |
| COCOCC(N)=O + C ⇌ CCOCOC + NC=O | 8.1 | 5.6 |
| COCOCC(N)=O + C ⇌ CC(N)=O + COCOC | 5.3 | 2.4 |
| COCOCC1CC1 + [H][H] ⇌ CCCCOCOC | -36.4 | -28.6 |
| COCOCC1CC1 + ClCl ⇌ ClCOCOCC1CC1 + Cl | -29.6 | -28.4 |